Proton affinity by substituent (computed, gas phase, 298.15 K, machine-learned potential, ±2 kJ/mol):

substituent	molecule	product	proton affinity (kJ/mol)
cyano	N#Cc1coc(S)n1	N#Cc1coc(S)[nH+]1	832.8
trifluoromethyl	FC(F)(F)c1coc(S)n1	FC(F)(F)c1coc(S)[nH+]1	846.2
chloro	Sc1nc(Cl)co1	Sc1[nH+]c(Cl)co1	865.8
carbamoyl	NC(=O)c1coc(S)n1	NC(=O)c1coc(S)[nH+]1	879.7
H	Sc1ncco1	Sc1[nH+]cco1	889.4
acetoxy	CC(=O)Oc1coc(S)n1	CC(=O)Oc1coc(S)[nH+]1	890.2
methylthio	CSc1coc(S)n1	CSc1coc(S)[nH+]1	897.7
methoxy	COc1coc(S)n1	COc1coc(S)[nH+]1	899.5
phenyl	Sc1nc(-c2ccccc2)co1	Sc1[nH+]c(-c2ccccc2)co1	907.4
hydroxymethyl	OCc1coc(S)n1	OCc1coc(S)[nH+]1	907.4
tert-butyl	CC(C)(C)c1coc(S)n1	CC(C)(C)c1coc(S)[nH+]1	914.9
benzyl	Sc1nc(Cc2ccccc2)co1	Sc1[nH+]c(Cc2ccccc2)co1	923.2

substituent	molecule	product	proton affinity (kJ/mol)
cyano	C=CCOC(=O)NCC#N	C=CCOC(=[OH+])NCC#N	841.3
chloro	C=CCOC(=O)NCCl	C=CCOC(=[OH+])NCCl	850.1
trifluoromethyl	C=CCOC(=O)NCC(F)(F)F	C=CCOC(=[OH+])NCC(F)(F)F	850.8
bromo	C=CCOC(=O)NCBr	C=CCOC(=[OH+])NCBr	855.0
hydroxy	C=CCOC(=O)NCO	C=CCOC(=[OH+])NCO	868.5
formyl	C=CCOC(=O)NCC=O	C=CCOC(=[OH+])NCC=O	871.5
methyl	C=CCOC(=O)NCC	C=CCOC(=[OH+])NCC	887.0
ethyl	C=CCOC(=O)NCCC	C=CCOC(=[OH+])NCCC	888.8
benzyl	C=CCOC(=O)NCCc1ccccc1	C=CCOC(=[OH+])NCCc1ccccc1	891.9
tert-butyl	C=CCOC(=O)NCC(C)(C)C	C=CCOC(=[OH+])NCC(C)(C)C	892.2
amino	C=CCOC(=O)NCN	C=CCOC(=[OH+])NCN	915.3
hydroxymethyl	C=CCOC(=O)NCCO	C=CCOC(=[OH+])NCCO	915.4